## Calculated geometry (isolated molecules, Å, at the energy minimum)

18
C6H10OSi
C 1.5500 -0.8373 3.1499
H 1.7003 0.1546 3.5773
C 0.9314 0.1294 0.8994
C 0.5525 -0.7659 2.0209
H -1.4873 -0.9132 0.1180
H 1.8729 0.6510 1.0199
H -0.1588 2.1136 -2.7665
C -1.6485 -0.0196 -1.7882
H 0.6699 1.0327 -0.9505
C 0.2338 0.3450 -0.2351
O -0.4815 -1.4064 2.0517
H 1.1902 -1.5193 3.9132
H -2.2855 1.6965 -3.7951
C -1.0373 -0.2501 -0.6065
Si -1.0954 1.0595 -3.2003
H 2.5157 -1.1758 2.7726
H -2.5892 -0.5422 -1.9398
H -0.4331 0.2474 -4.2410
SMILES: CC(=O)/C=C\C=C/[SiH3]

26
C9H10N6O
N 3.6125 -1.6159 -1.1310
N -3.5655 1.0258 -2.4742
N 3.5732 -0.5333 -0.5000
H 0.8334 -1.3114 2.7734
H 0.6012 -3.0617 1.1625
N -1.3424 0.2638 0.0002
C 1.7896 -1.6446 0.1210
H 0.2957 1.0332 2.3970
C -2.0946 0.8394 -1.0223
C 0.5209 -2.0482 0.7702
O 2.4502 -2.3934 -0.7572
H -0.0502 1.8743 -0.0311
H -0.8198 -1.1421 2.1890
H -3.0310 2.9856 -3.1260
C 0.5318 0.4034 1.5327
C 2.4562 -0.4817 0.3023
N -3.1038 0.1622 -1.5459
H -4.3493 0.7744 -3.0477
H -0.2856 -2.0369 0.0377
N -1.8930 2.0791 -1.5609
C 2.0226 0.6164 1.2059
H 2.6077 0.6103 2.1270
C 0.2262 -1.0534 1.9037
C -2.8386 2.1550 -2.4696
H 2.1764 1.5881 0.7348
C -0.3235 0.9117 0.4085
SMILES: C(=N\c1nc[nH]n1)/[C@H]1CCc2onnc2C1

18
C4H9O4P
H 0.3749 -1.6862 -0.2100
O 0.1022 1.1920 0.6963
H -1.5552 -0.8477 -3.0442
H -0.3832 2.4860 -1.2334
C -0.7138 0.1647 0.1009
C 0.7902 -0.7848 1.7096
P -0.5471 0.4243 -1.6822
H 2.0235 0.4522 0.4317
H 0.2587 -0.6672 2.6531
O -1.8229 -0.2503 -2.3403
H -1.7447 0.3422 0.4085
H -0.9719 -1.8415 0.9268
H 1.6634 1.2138 2.0037
C -0.1725 -1.1878 0.5888
H 1.5967 -1.5016 1.8459
C 1.2773 0.5650 1.2223
O -0.9051 1.9570 -1.8481
O 0.7293 -0.0300 -2.2292
SMILES: O=P(O)(O)[C@H]1CCCO1

24
C8H13NO2
H -2.1188 -3.4060 1.1336
N 1.1148 -0.2166 -0.6951
H 2.2873 1.1268 0.3001
H 0.4507 -2.9909 0.9733
H -1.7823 -1.8325 1.8288
H -0.9689 1.0752 0.5851
C 1.6478 1.1298 -0.5822
H 2.2610 1.3484 -1.4553
H 0.1692 1.8779 1.6513
O 1.6152 -0.8386 1.4367
H 0.4914 -0.4265 -1.4600
C -1.1325 -2.0542 -0.1830
C -2.1108 -2.3369 0.9187
H -3.1047 -2.0044 0.6374
O -1.4628 -1.5617 -1.2419
H 1.1653 3.2773 -2.1228
C 0.3267 -2.3604 0.0989
C 0.5656 2.1659 -0.4353
C -0.3787 1.9845 0.7144
H 0.7443 -2.8494 -0.7803
H -0.2796 3.9473 -1.1842
C 1.0875 -1.0623 0.3619
C 0.4770 3.1829 -1.2938
H -1.0648 2.8244 0.7937
SMILES: C=C(C)CNC(=O)CC(C)=O